Deprotonation enthalpies, calculated (isolated molecules, 298.15 K, ±0.6 kcal/mol)

**CSc1nonc1NO**

| ion formed | atom | deprotonation enthalpy (kcal/mol) |
| --- | --- | --- |
| CSc1nonc1[N-]O | N | 342.5 |
| CSc1nonc1N[O-] | O | 351.9 |

**CS(=O)(=O)C1CCN(S(C)(=O)=O)C(=O)C1**

| ion formed | atom | deprotonation enthalpy (kcal/mol) |
| --- | --- | --- |
| CS(=O)(=O)C1[CH-]C(=O)N(S(C)(=O)=O)CC1 | C | 341.1 |
| [CH2-]S(=O)(=O)C1CCN(S(C)(=O)=O)C(=O)C1 | C | 350.0 |
| [CH2-]S(=O)(=O)N1CCC(S(C)(=O)=O)CC1=O | C | 354.4 |
| CS(=O)(=O)[C-]1CCN(S(C)(=O)=O)C(=O)C1 | C | 354.9 |

**CC(Cc1ccccc1)OC(=O)CC(F)(F)F**

| ion formed | atom | deprotonation enthalpy (kcal/mol) |
| --- | --- | --- |
| CC(Cc1ccccc1)OC(=O)[CH-]C(F)(F)F | C | 348.3 |